## Conformers, calculated (isolated molecules, atoms numbered as in the SMILES, hydrogens last, machine-learned potential, ±0.1 kcal/mol)

### CC(C)[C@@H]1CC[C@H]([P@@](C)CC#N)C1

conformer: shape | ΔE (kcal/mol)
1: C1-C2-C4-C5 61°; C6-C7-P8-C9 76°; C7-P8-C10-C11 -49° | 0.00
2: C1-C2-C4-C5 -64°; C6-C7-P8-C9 74°; C7-P8-C10-C11 -49° | 0.06
3: C1-C2-C4-C5 -60°; C6-C7-P8-C9 -162°; C7-P8-C10-C11 -64° | 1.09
4: C1-C2-C4-C5 177°; C6-C7-P8-C9 -42°; C7-P8-C10-C11 -63° | 1.35
5: C1-C2-C4-C5 176°; C6-C7-P8-C9 179°; C7-P8-C10-C11 -73° | 1.41

### CC(C)[C@@H]1CC[C@H]([P@](C)CC#N)C1

1: C1-C2-C4-C5 177°; C6-C7-P8-C9 168°; C7-P8-C10-C11 51° | 0.00
2: C1-C2-C4-C5 65°; C6-C7-P8-C9 168°; C7-P8-C10-C11 49° | 1.37
3: C1-C2-C4-C5 -71°; C6-C7-P8-C9 174°; C7-P8-C10-C11 51° | 1.39
4: C1-C2-C4-C5 177°; C6-C7-P8-C9 171°; C7-P8-C10-C11 170° | 1.85
5: C1-C2-C4-C5 178°; C6-C7-P8-C9 177°; C7-P8-C10-C11 -72° | 2.27

### CC(C)[C@@H]1CC[C@@H](S(N)(=O)=O)S1

1: C1-C2-C4-C5 -61°; C6-C7-S8-N9 176°; C7-S8-N9-H26 131° | 0.00
2: C1-C2-C4-C5 -61°; C6-C7-S8-N9 63°; C7-S8-N9-H26 98° | 0.03
3: C1-C2-C4-C5 54°; C6-C7-S8-N9 175°; C7-S8-N9-H26 -103° | 1.00
4: C1-C2-C4-C5 179°; C6-C7-S8-N9 62°; C7-S8-N9-H26 -137° | 1.20
5: C1-C2-C4-C5 56°; C6-C7-S8-N9 67°; C7-S8-N9-H26 -139° | 1.26

### CC(C)[C@@H]1CC[C@H]1/C=C/c1cc[nH]c1C(N)=O

1: C1-C2-C4-C5 170°; C6-C7-C8-C9 112°; C8-C9-C10-C11 -27°; N13-C14-C15-N16 170°; C14-C15-N16-H36 -23° | 0.00
2: C1-C2-C4-C5 170°; C6-C7-C8-C9 -12°; C8-C9-C10-C11 28°; N13-C14-C15-N16 -170°; C14-C15-N16-H36 22° | 0.02
3: C1-C2-C4-C5 54°; C6-C7-C8-C9 -133°; C8-C9-C10-C11 28°; N13-C14-C15-N16 -170°; C14-C15-N16-H36 170° | 0.75
4: C1-C2-C4-C5 -70°; C6-C7-C8-C9 -134°; C8-C9-C10-C11 -31°; N13-C14-C15-N16 171°; C14-C15-N16-H36 -170° | 0.75
5: C1-C2-C4-C5 -69°; C6-C7-C8-C9 56°; C8-C9-C10-C11 132°; N13-C14-C15-N16 173°; C14-C15-N16-H36 -171° | 1.09